**Enthalpies of isomers (calculated, gas phase, 298.15 K)**

C11H11NS (±1 kJ/mol)

isomer: ΔH relative to the lowest isomer listed (kJ/mol)
N#CC/C=C/[C@@H]1C[C@@H]1c1cccs1: 0.0
N#CC/C=C/[C@@H]1C[C@H]1c1cccs1: 5.8
N#CC/C=C\[C@@H]1C[C@H]1c1cccs1: 7.0
N#CC/C=C\[C@@H]1C[C@@H]1c1cccs1: 7.3

C7H10OS (±0.8 kJ/mol)

C=CC1=C[C@@H]([S@](C)=O)C1: 0.0
C=CC1=C[C@@H]([S@@](C)=O)C1: 0.6

C7H11FO (±0.8 kJ/mol)

O[C@@H](/C=C/F)C1CCC1: 0.0
O[C@@H](/C=C\F)C1CCC1: 1.6

C14H15N5O (±4 kJ/mol)

OCCN(Cc1ccccc1)c1cnc2nc[nH]c2n1: 0.0
CC(C)(C)Oc1cnc(/C=N/c2cc[nH]c2)c(C#N)n1: 93.0
O=C(Nc1cccc2nncnc12)[C@@H]1C[C@@H]2NCC[C@@H]21: 104.9

C8H13NO3 (±0.9 kJ/mol)

COC(=O)C/C=C\CNC(C)=O: 0.0
COC(=O)C/C=C/CNC(C)=O: 2.7

C12H18O2S (±1 kJ/mol)

O=C(O)[C@@H]1CCS[C@@]23CCC[C@@H]2CC[C@@H]13: 0.0
O=C(O)[C@@H]1CCS[C@@]23CCC[C@@H]2CC[C@H]13: 5.1
O=C(O)[C@@H]1CCS[C@@]23CCC[C@H]2CC[C@@H]13: 28.1
O=C(O)[C@@H]1CCS[C@@]23CCC[C@H]2CC[C@H]13: 116.6

C15H13ClN2O3 (±1.3 kJ/mol)

CC(=O)O/N=C(/OCc1ccc(Cl)cn1)c1ccccc1: 0.0
CC(=O)O/N=C(\OCc1ccc(Cl)cn1)c1ccccc1: 5.7

C13H15NO4 (±3 kJ/mol)

CC(=O)Nc1cc(C=O)c(C(=O)O)c(C(C)C)c1: 0.0
O=C(O)[C@H]1CC[C@H](c2ccc([N+](=O)[O-])cc2)CC1: 248.3
O=C(O)C[C@@H]1CC[C@@H](c2ccc([N+](=O)[O-])cc2)C1: 268.7
COC(=O)[C@@H]1CC[C@H](c2ccc([N+](=O)[O-])cc2)C1: 308.1
C=C[C@@H](OC/C=C/[N+](=O)[O-])c1ccc(OC)cc1: 554.4